Calculated vibrations of O=C/C(=N/O)[C@@H]1CCC[C@@H]2C[C@@]21Br, C9H12BrNO2 (gas phase, harmonic):

Vibrational wavenumbers, cm⁻¹: 38, 68, 116, 142, 151, 178, 216, 219, 257, 298, 341, 357, 377, 436, 456, 465, 506, 556, 608, 640, 712, 770, 813, 865, 874, 922, 937, 950, 987, 994, 1016, 1028, 1066, 1077, 1096, 1121, 1132, 1170, 1197, 1230, 1296, 1312, 1317, 1332, 1363, 1370, 1376, 1385, 1387, 1409, 1440, 1488, 1497, 1502, 1515, 1666, 1755, 2985, 3029, 3037, 3052, 3081, 3084, 3092, 3109, 3150, 3179, 3245, 3826
Zero-point energy: 126.7 kcal/mol
Entropy at 298.15 K (vibrations below 60 cm^-1 counted as 60): 465.6 J/(mol K)
Rotational constants (GHz): 0.629, 0.616, 0.435